Calculated positions (Å) and forces (eV/Å, ±0.009), one bond to hydrogen stretched or pressed. Atoms in the order of the SMILES, hydrogens last

molecule	bond	relaxed length (Å)	length (Å)	force on H, away from its neighbour (eV/Å)	energy above the relaxed shape (eV)
COCCN(C)/C=C/N(C)C	C11–H27	1.089	1.415	-4.496	0.996
CC(C)C/C=C/CN	C5–H18	1.088	0.957	6.492	0.374
CS(=O)(=O)Oc1ccccc1	C1–H12	1.085	1.194	-2.722	0.163
CCCSCCF	C6–H17	1.089	1.415	-4.455	0.985
C[S@](=O)COC(=O)O	C1–H10	1.089	0.959	6.475	0.372
CC/C=C\C=C\c1ccc(F)cc1	C1–H16	1.089	1.415	-4.476	0.988

## COCCN(C)/C=C/N(C)C

atom x y z Fx Fy Fz
C1 1.265 -2.940 -1.994 0.015 -0.012 -0.007
O2 0.884 -2.704 -0.660 -0.032 0.016 0.021
C3 -0.455 -2.263 -0.575 0.042 0.020 -0.005
C4 -0.795 -1.976 0.875 -0.005 -0.011 0.012
N5 -0.171 -0.800 1.454 0.013 0.006 -0.015
C6 1.249 -0.899 1.718 -0.036 0.016 0.005
C7 -0.619 0.410 0.915 0.010 -0.027 0.024
C8 0.126 1.517 0.747 -0.051 -0.071 0.037
N9 -0.361 2.788 0.397 -0.249 0.406 -0.195
C10 0.489 3.467 -0.563 0.077 -0.001 -0.037
C11 -1.754 2.837 0.021 -0.706 3.375 -0.685
H12 2.300 -3.270 -1.984 -0.017 0.007 -0.005
H13 1.180 -2.030 -2.596 0.004 0.000 0.002
H14 0.644 -3.719 -2.449 -0.002 -0.003 -0.010
H15 -0.590 -1.355 -1.177 -0.001 -0.012 0.000
H16 -1.129 -3.035 -0.967 -0.009 -0.011 -0.002
H17 -1.877 -1.848 0.949 0.002 -0.001 -0.003
H18 -0.522 -2.842 1.480 -0.001 0.007 -0.001
H19 1.463 -1.888 2.113 0.005 -0.005 0.009
H20 1.862 -0.751 0.823 0.015 0.004 -0.009
H21 1.526 -0.152 2.463 -0.002 -0.004 -0.007
H22 -1.680 0.419 0.701 -0.016 -0.003 -0.008
H23 1.188 1.504 0.949 -0.001 0.015 -0.006
H24 0.457 2.997 -1.557 -0.007 0.016 0.023
H25 1.519 3.452 -0.211 0.004 -0.025 0.002
H26 0.172 4.505 -0.658 -0.018 -0.027 0.014
H27 -2.101 4.174 -0.285 1.072 -4.259 0.965
H28 -2.374 2.502 0.851 -0.062 0.254 -0.027
H29 -1.977 2.209 -0.856 -0.045 0.332 -0.092

## CC(C)C/C=C/CN

atom x y z Fx Fy Fz
C1 2.888 -1.392 0.238 0.018 -0.005 -0.021
C2 1.779 -0.393 -0.059 -0.030 -0.010 0.011
C3 1.586 0.559 1.115 0.018 -0.018 -0.018
C4 0.478 -1.131 -0.396 -0.052 -0.043 0.085
C5 -0.620 -0.223 -0.852 -1.145 -3.385 5.098
C6 -1.800 -0.090 -0.247 0.000 -0.117 0.148
C7 -2.881 0.831 -0.712 -0.017 -0.011 -0.009
N8 -3.234 1.761 0.362 0.014 0.006 0.003
H9 3.828 -0.885 0.457 0.002 0.001 0.000
H10 2.629 -2.000 1.107 -0.006 -0.006 0.004
H11 3.053 -2.065 -0.604 -0.003 0.009 0.013
H12 2.068 0.193 -0.937 0.012 0.010 -0.004
H13 1.289 0.002 2.007 0.003 0.006 -0.005
H14 0.811 1.295 0.909 -0.012 0.009 0.008
H15 2.512 1.088 1.341 -0.004 0.005 0.009
H16 0.148 -1.694 0.481 0.023 -0.014 0.001
H17 0.691 -1.862 -1.183 0.002 0.003 0.005
H18 -0.444 0.298 -1.635 1.200 3.526 -5.317
H19 -2.012 -0.658 0.653 -0.030 0.011 0.011
H20 -3.779 0.253 -0.944 0.019 0.006 -0.001
H21 -2.562 1.320 -1.639 -0.003 0.017 -0.013
H22 -2.448 2.366 0.563 -0.002 -0.002 0.004
H23 -4.001 2.356 0.080 -0.007 0.003 -0.009

## CS(=O)(=O)Oc1ccccc1

atom x y z Fx Fy Fz
C1 0.359 -2.460 -1.041 1.706 -1.652 -0.617
S2 0.626 -1.056 -2.066 0.056 -0.118 -0.077
O3 0.255 -1.365 -3.398 -0.006 0.024 0.022
O4 1.903 -0.510 -1.761 0.025 0.034 0.011
O5 -0.515 -0.057 -1.560 -0.015 -0.009 0.016
C6 -0.388 0.539 -0.299 0.022 0.014 -0.020
C7 -1.276 0.141 0.687 -0.009 -0.013 0.007
C8 -1.215 0.755 1.934 -0.004 -0.003 -0.007
C9 -0.275 1.750 2.175 -0.005 -0.004 0.015
C10 0.603 2.137 1.168 0.011 0.013 -0.012
C11 0.552 1.536 -0.085 -0.023 -0.018 0.019
H12 1.188 -3.264 -1.345 -1.886 1.841 0.681
H13 -0.639 -2.843 -1.233 0.053 -0.062 -0.025
H14 0.482 -2.165 -0.002 0.064 -0.057 -0.012
H15 -2.006 -0.625 0.469 0.006 0.007 0.003
H16 -1.905 0.456 2.710 -0.002 0.002 0.003
H17 -0.230 2.227 3.144 0.002 -0.002 -0.006
H18 1.331 2.913 1.353 0.002 0.001 0.001
H19 1.226 1.818 -0.878 0.007 0.003 -0.005

## CCCSCCF

atom x y z Fx Fy Fz
C1 -1.621 -0.098 2.109 0.007 0.000 -0.010
C2 -1.073 0.509 0.824 -0.001 -0.010 0.019
C3 0.440 0.639 0.881 -0.017 -0.001 -0.003
S4 1.190 1.428 -0.565 -0.028 0.032 -0.018
C5 0.754 0.310 -1.912 0.379 0.041 0.126
C6 1.426 -1.040 -1.879 3.453 0.198 0.880
F7 0.890 -1.818 -0.857 0.298 0.236 -0.282
H8 -1.195 -1.086 2.283 -0.006 -0.001 -0.001
H9 -2.704 -0.203 2.064 -0.002 -0.001 0.000
H10 -1.380 0.525 2.970 0.005 0.006 0.003
H11 -1.352 -0.124 -0.019 -0.004 -0.005 0.000
H12 -1.512 1.491 0.648 0.000 0.004 -0.004
H13 0.729 1.295 1.704 0.001 0.000 0.000
H14 0.905 -0.330 1.051 0.004 0.003 -0.006
H15 1.081 0.832 -2.813 0.007 -0.022 0.009
H16 -0.326 0.188 -1.980 -0.015 -0.075 0.017
H17 2.815 -0.916 -1.641 -4.369 -0.366 -0.790
H18 1.255 -1.578 -2.812 0.286 -0.039 0.059

## C[S@](=O)COC(=O)O

atom x y z Fx Fy Fz
C1 -1.247 -1.600 0.628 2.606 -5.508 -1.164
S2 -0.049 -1.405 -0.692 0.038 -0.062 -0.015
O3 0.781 -2.630 -0.716 0.019 -0.011 -0.027
C4 0.982 -0.185 0.187 0.019 0.007 -0.019
O5 0.261 1.012 0.428 -0.011 0.001 0.002
C6 0.347 1.933 -0.543 -0.016 -0.023 0.021
O7 0.987 1.843 -1.552 0.014 -0.002 -0.008
O8 -0.406 2.972 -0.181 -0.002 0.008 0.000
H9 -1.994 -2.307 0.278 0.074 -0.067 -0.005
H10 -1.654 -0.752 0.813 -2.744 5.729 1.256
H11 -0.734 -1.995 1.503 0.019 -0.067 -0.054
H12 1.854 -0.013 -0.439 -0.014 -0.005 0.010
H13 1.255 -0.608 1.150 0.001 -0.002 0.005
H14 -0.325 3.620 -0.888 -0.001 0.005 -0.005

## CC/C=C\C=C\c1ccc(F)cc1

atom x y z Fx Fy Fz
C1 -1.450 -1.968 -3.644 -1.295 -1.134 3.101
C2 -0.328 -0.970 -3.357 -0.166 -0.148 0.331
C3 0.807 -1.613 -2.623 0.031 0.007 -0.037
C4 1.194 -1.370 -1.359 -0.023 0.039 0.027
C5 0.592 -0.416 -0.450 0.011 -0.023 -0.014
C6 1.036 -0.234 0.807 -0.001 0.003 0.010
C7 0.492 0.692 1.800 -0.013 0.009 -0.001
C8 -0.554 1.583 1.524 0.022 -0.017 -0.030
C9 -1.045 2.440 2.496 -0.005 0.008 0.041
C10 -0.481 2.404 3.761 0.005 0.018 0.008
F11 -0.955 3.234 4.706 0.005 -0.016 -0.021
C12 0.554 1.547 4.079 -0.015 0.009 -0.023
C13 1.033 0.696 3.089 0.027 -0.025 0.021
H14 -2.247 -1.504 -4.222 -0.150 -0.074 0.247
H15 -1.075 -2.820 -4.210 -0.098 -0.136 0.264
H16 -2.000 -2.458 -2.436 1.727 1.522 -3.839
H17 0.044 -0.569 -4.302 -0.037 -0.053 -0.073
H18 -0.724 -0.124 -2.798 0.006 0.008 -0.009
H19 1.350 -2.372 -3.176 -0.004 -0.004 0.002
H20 2.030 -1.936 -0.964 0.005 -0.005 0.002
H21 -0.253 0.158 -0.806 -0.005 0.004 -0.003
H22 1.878 -0.831 1.143 -0.001 -0.002 -0.008
H23 -0.989 1.616 0.536 -0.007 -0.002 0.002
H24 -1.849 3.130 2.289 -0.003 0.001 -0.001
H25 0.970 1.552 5.074 0.003 -0.004 0.017
H26 1.843 0.018 3.323 -0.018 0.016 -0.011